Reaction thermochemistry, calculated (isolated molecules, 298.15 K, machine-learned potential, ±0.6 kcal/mol)

| reaction | type | heat of reaction (kcal/mol) |
| --- | --- | --- |
| C=CCC(Br)CO + ClCl (chlorine) -> C=CCC(Cl)(Br)CO + Cl (hydrogen chloride) | chlorination of a saturated carbon | -28.2 |
| C=CCC(Br)CO + ClCl (chlorine) -> C=CC(Cl)C(Br)CO + Cl (hydrogen chloride) | chlorination of a saturated carbon | -27.2 |